**Calculated enthalpies of homolysis (isolated molecules, 298.15 K, ±2 kJ/mol)**

CN(C)CN=CCC#N

bond: radicals formed; enthalpy of homolysis (kJ/mol)
C-N: methyl radical ([CH3]) + C[N]CN=CCC#N; 338.5
C-N: C[N]C + [CH2]N=CCC#N; 292.7
C-N: [CH2]N(C)C + [N]=CCC#N; 297.2
C-C: [CH]=NCN(C)C + [CH2]C#N; 340.5
C-C: [CH2]C=NCN(C)C + [C]#N; 452.0
C-H: [CH2]N(C)CN=CCC#N + hydrogen atom ([H]); 389.8
C-H: CN(C)[CH]N=CCC#N + hydrogen atom ([H]); 317.4
C-H: CN(C)CN=[C]CC#N + hydrogen atom ([H]); 409.6
C-H: CN(C)CN=C[CH]C#N + hydrogen atom ([H]); 354.3

CN(C)CN=CCC=O

C-N: methyl radical ([CH3]) + C[N]CN=CCC=O; 338.0
C-N: C[N]C + [CH2]N=CCC=O; 293.0
C-N: [CH2]N(C)C + [N]=CCC=O; 291.0
C-C: [CH]=NCN(C)C + [CH2]C=O; 342.7
C-C: [CH2]C=NCN(C)C + formyl radical ([CH]=O); 300.0
C-H: [CH2]N(C)CN=CCC=O + hydrogen atom ([H]); 390.3
C-H: CN(C)[CH]N=CCC=O + hydrogen atom ([H]); 318.8
C-H: CN(C)CN=[C]CC=O + hydrogen atom ([H]); 403.4
C-H: CN(C)CN=C[CH]C=O + hydrogen atom ([H]); 353.2
C-H: CN(C)CN=CC[C]=O + hydrogen atom ([H]); 373.5

CN(C)CN=CCN

C-N: methyl radical ([CH3]) + C[N]CN=CCN; 337.3
C-N: C[N]C + [CH2]N=CCN; 294.6
C-N: [CH2]N(C)C + [N]=CCN; 289.4
C-C: [CH]=NCN(C)C + [CH2]N; 346.8
C-N: [CH2]C=NCN(C)C + amino radical ([NH2]); 314.3
C-H: [CH2]N(C)CN=CCN + hydrogen atom ([H]); 388.0
C-H: CN(C)[CH]N=CCN + hydrogen atom ([H]); 328.1
C-H: CN(C)CN=[C]CN + hydrogen atom ([H]); 403.0
C-H: CN(C)CN=C[CH]N + hydrogen atom ([H]); 323.0
N-H: CN(C)CN=CC[NH] + hydrogen atom ([H]); 418.9

CN(C)CN=CCO

C-N: methyl radical ([CH3]) + C[N]CN=CCO; 338.3
C-N: C[N]C + [CH2]N=CCO; 295.9
C-N: [CH2]N(C)C + [N]=CCO; 302.4
C-C: [CH]=NCN(C)C + [CH2]O; 370.8
C-O: [CH2]C=NCN(C)C + hydroxyl radical ([OH]); 356.3
C-H: [CH2]N(C)CN=CCO + hydrogen atom ([H]); 389.9
C-H: CN(C)[CH]N=CCO + hydrogen atom ([H]); 335.3
C-H: CN(C)CN=[C]CO + hydrogen atom ([H]); 411.3
C-H: CN(C)CN=C[CH]O + hydrogen atom ([H]); 330.9
O-H: CN(C)CN=CC[O] + hydrogen atom ([H]); 454.2

COC(=O)CC=NCF

C-O: methyl radical ([CH3]) + [O]C(=O)CC=NCF; 371.3
C-O: methoxy radical (C[O]) + O=[C]CC=NCF; 420.5
C-C: CO[C]=O + [CH2]C=NCF; 341.3
C-C: [CH2]C(=O)OC + [CH]=NCF; 369.4
C-N: COC(=O)CC=[N] + [CH2]F; 340.3
C-F: [CH2]N=CCC(=O)OC + fluorine atom ([F]); 437.6
C-H: [CH2]OC(=O)CC=NCF + hydrogen atom ([H]); 416.9
C-H: COC(=O)[CH]C=NCF + hydrogen atom ([H]); 360.9
C-H: COC(=O)C[C]=NCF + hydrogen atom ([H]); 423.5
C-H: COC(=O)CC=N[CH]F + hydrogen atom ([H]); 357.9

COC(=O)CC=NCN

C-O: methyl radical ([CH3]) + NCN=CCC([O])=O; 370.7
C-O: methoxy radical (C[O]) + NCN=CC[C]=O; 420.6
C-C: CO[C]=O + [CH2]C=NCN; 343.1
C-C: [CH2]C(=O)OC + [CH]=NCN; 358.3
C-N: COC(=O)CC=[N] + [CH2]N; 299.3
C-N: [CH2]N=CCC(=O)OC + amino radical ([NH2]); 322.5
C-H: [CH2]OC(=O)CC=NCN + hydrogen atom ([H]); 417.0
C-H: COC(=O)[CH]C=NCN + hydrogen atom ([H]); 360.4
C-H: COC(=O)C[C]=NCN + hydrogen atom ([H]); 411.5
C-H: COC(=O)CC=N[CH]N + hydrogen atom ([H]); 330.1
N-H: COC(=O)CC=NC[NH] + hydrogen atom ([H]); 424.7

COC(=O)CC=NCO

C-O: methyl radical ([CH3]) + [O]C(=O)CC=NCO; 371.9
C-O: methoxy radical (C[O]) + O=[C]CC=NCO; 421.2
C-C: CO[C]=O + [CH2]C=NCO; 342.0
C-C: [CH2]C(=O)OC + [CH]=NCO; 360.8
C-N: COC(=O)CC=[N] + [CH2]O; 315.0
C-O: [CH2]N=CCC(=O)OC + hydroxyl radical ([OH]); 356.0
C-H: [CH2]OC(=O)CC=NCO + hydrogen atom ([H]); 417.3
C-H: COC(=O)[CH]C=NCO + hydrogen atom ([H]); 361.7
C-H: COC(=O)C[C]=NCO + hydrogen atom ([H]); 412.4
C-H: COC(=O)CC=N[CH]O + hydrogen atom ([H]); 328.1
O-H: COC(=O)CC=NC[O] + hydrogen atom ([H]); 436.8

COC(=O)CC=NCS

C-O: methyl radical ([CH3]) + [O]C(=O)CC=NCS; 372.0
C-O: methoxy radical (C[O]) + O=[C]CC=NCS; 421.3
C-C: CO[C]=O + [CH2]C=NCS; 340.8
C-C: [CH2]C(=O)OC + [CH]=NCS; 362.5
C-N: COC(=O)CC=[N] + [CH2]S; 289.3
C-S: [CH2]N=CCC(=O)OC + sulfanyl radical ([SH]); 262.2
C-H: [CH2]OC(=O)CC=NCS + hydrogen atom ([H]); 417.1
C-H: COC(=O)[CH]C=NCS + hydrogen atom ([H]); 359.2
C-H: COC(=O)C[C]=NCS + hydrogen atom ([H]); 414.5
C-H: COC(=O)CC=N[CH]S + hydrogen atom ([H]); 344.7
S-H: COC(=O)CC=NC[S] + hydrogen atom ([H]); 365.8